Bonds broken and formed (computed, gas phase, 298.15 K, bond dissociation enthalpies in kJ/mol, ±3 kJ/mol)

CC(=O)Nc1ccccc1CN + ammonia (N) → NCN + acetamidobenzene (CC(=O)Nc1ccccc1); broken C-C in CC(=O)Nc1ccccc1CN 415.0, N-H in ammonia (N) 448.6; formed C-N in NCN 342.5, C-H in acetamidobenzene (CC(=O)Nc1ccccc1) 472.3; ΔH 863.6 - 814.8 = 48.8 kJ/mol

CC(=O)Nc1ccccc1Cc1ccccc1 + chlorine (ClCl) → hydrogen chloride (Cl) + CC(=O)Nc1cc(Cl)ccc1Cc1ccccc1; broken H-C in CC(=O)Nc1ccccc1Cc1ccccc1 471.7, Cl-Cl in chlorine (ClCl) 242.0; formed H-Cl in hydrogen chloride (Cl) 431.1, C-Cl in CC(=O)Nc1cc(Cl)ccc1Cc1ccccc1 405.5; ΔH 713.7 - 836.6 = -122.9 kJ/mol